# Calculated geometry and vibrations of C1C[C@H]2O[C@@H]3COCN[C@@H]3C[C@@H]2NCO1, C10H18N2O3 (gas phase, Å, at the energy minimum)

33
C10H18N2O3
C 0.46 -1.60 -0.02
O 3.48 1.21 0.66
H -3.73 1.93 -0.77
C -3.06 1.10 -0.57
C -1.61 1.59 -0.58
H -1.48 2.39 -1.31
C -3.11 -1.22 -1.08
H -0.53 0.34 -1.95
H 0.90 -1.76 -1.01
H 3.80 -0.33 1.99
H -3.55 -1.30 -0.08
N -1.76 -1.66 -1.01
H -3.32 0.70 0.42
H -1.39 2.03 0.40
H -1.33 -0.71 0.76
C 2.25 1.55 1.25
H 4.75 -0.34 0.48
O 0.73 1.03 -0.54
C 1.46 -0.81 0.83
H 2.82 -0.93 -0.67
O -3.33 0.11 -1.55
C -0.85 -0.85 -0.21
H -1.38 -1.78 -1.94
C 3.77 -0.16 0.91
H 1.42 -1.14 1.87
H 2.32 1.46 2.35
H 0.27 -2.58 0.40
N 2.81 -1.06 0.34
C -0.57 0.52 -0.87
H -3.65 -1.86 -1.76
H 0.25 0.87 1.47
H 2.05 2.59 1.00
C 1.09 0.68 0.79

Frequencies (harmonic, cm-1): 61, 84, 123, 133, 177, 226, 249, 293, 324, 345, 364, 387, 414, 465, 469, 499, 529, 566, 601, 657, 666, 728, 752, 798, 832, 852, 881, 897, 919, 947, 964, 989, 1016, 1020, 1043, 1078, 1086, 1108, 1112, 1128, 1140, 1145, 1158, 1174, 1185, 1200, 1210, 1240, 1264, 1282, 1294, 1308, 1317, 1329, 1338, 1354, 1359, 1366, 1379, 1388, 1391, 1396, 1406, 1407, 1415, 1424, 1432, 1486, 1488, 1490, 1497, 1506, 1513, 1517, 1523, 2965, 2980, 2999, 3000, 3014, 3018, 3021, 3031, 3037, 3053, 3086, 3102, 3115, 3118, 3128, 3136, 3509, 3519
Zero-point energy: 184.3 kcal/mol
Entropy at 298.15 K (vibrations below 60 cm^-1 counted as 60): 454.9 J/(mol K)
Rotational constants (GHz): 1.506, 0.369, 0.316